# (NaF)15 clusters by shape (machine-learned potential, ±0.4 kcal/mol), computed

shape                         neighbours per atom  length × width × height (Å)  energy above the lowest of the shapes tried (kcal/mol)
stack of 3 rings of 10 atoms  3.3                  7.2 × 6.8 × 4.4              33.0
stack of 5 rings of 6 atoms   3.6                  8.8 × 4.5 × 3.9              8.3
block of 2 × 3 × 5 atoms      3.9                  8.9 × 4.5 × 2.3              0.0

Lowest (Å):
Na (0.11, 0.14, 0.21); F (-0.03, 0.03, 2.36); Na (0.03, 0.05, 4.54); F (-0.04, 0.03, 6.72); Na (0.09, 0.14, 8.87); F (-0.04, 2.28, 0.10); Na (-0.03, 2.28, 2.35); F (-0.05, 2.28, 4.54); Na (-0.03, 2.28, 6.73); F (-0.05, 2.28, 8.98); Na (0.12, 4.42, 0.21); F (-0.01, 4.53, 2.36); Na (0.05, 4.51, 4.54); F (-0.02, 4.54, 6.72); Na (0.11, 4.43, 8.87); F (2.22, 0.10, 0.19); Na (2.25, 0.04, 2.35); F (2.25, 0.02, 4.54); Na (2.24, 0.05, 6.73); F (2.20, 0.11, 8.90); Na (2.29, 2.27, 0.13); F (2.27, 2.27, 2.35); Na (2.29, 2.27, 4.54); F (2.26, 2.27, 6.73); Na (2.27, 2.27, 8.96); F (2.24, 4.44, 0.19); Na (2.26, 4.50, 2.35); F (2.27, 4.53, 4.54); Na (2.26, 4.50, 6.73); F (2.22, 4.44, 8.90)